Computed reaction enthalpies from bond strengths (isolated molecules, 298.15 K, bond dissociation enthalpies in kcal/mol, ±0.6 kcal/mol)

CS(=O)(=O)N1CCC(c2ccccc2)C1 + ClCl → Clc1ccccc1 + CS(=O)(=O)N1CCC(Cl)C1
Broken: C-C in CS(=O)(=O)N1CCC(c2ccccc2)C1 100.8, Cl-Cl in ClCl 57.8
Formed: C-Cl in Clc1ccccc1 96.9, C-Cl in CS(=O)(=O)N1CCC(Cl)C1 84.3
ΔH = 158.6 - 181.2 = -22.6 kcal/mol